Conformers, computed (gas phase, atoms numbered as in the SMILES, hydrogens last, from a machine-learned potential, ±0.4 kJ/mol):

C[C@@]1(N)C[C@@H](CN)CSCN1:

{"conformer": "1", "shape": "C1-C2-N3-H15 58°; C4-C5-C6-N7 -176°; C5-C6-N7-H22 -173°", "relative_energy_kj_per_mol": 0.0}
{"conformer": "2", "shape": "C1-C2-N3-H15 -57°; C4-C5-C6-N7 59°; C5-C6-N7-H22 62°", "relative_energy_kj_per_mol": 3.7}
{"conformer": "3", "shape": "C1-C2-N3-H15 59°; C4-C5-C6-N7 59°; C5-C6-N7-H22 -170°", "relative_energy_kj_per_mol": 3.7}
{"conformer": "4", "shape": "C1-C2-N3-H15 66°; C4-C5-C6-N7 -170°; C5-C6-N7-H22 73°", "relative_energy_kj_per_mol": 4.2}
{"conformer": "5", "shape": "C1-C2-N3-H15 178°; C4-C5-C6-N7 -170°; C5-C6-N7-H22 -168°", "relative_energy_kj_per_mol": 7.9}

O/N=C/c1cccnc1SCCl:

{"conformer": "1", "shape": "H13-O1-N2-C3 178°; N2-C3-C4-C5 -17°; N8-C9-S10-C11 -16°; C9-S10-C11-Cl12 -78°", "relative_energy_kj_per_mol": 0.0}
{"conformer": "2", "shape": "H13-O1-N2-C3 180°; N2-C3-C4-C5 -1°; N8-C9-S10-C11 0°; C9-S10-C11-Cl12 180°", "relative_energy_kj_per_mol": 6.2}

CC(=O)Nc1ccc2cc(C=O)oc2c1:

{"conformer": "1", "shape": "C1-C2-N4-C5 178°; C2-N4-C5-C6 -179°; C9-C10-C11-O12 0°", "relative_energy_kj_per_mol": 0.0}
{"conformer": "2", "shape": "C1-C2-N4-C5 178°; C2-N4-C5-C6 2°; C9-C10-C11-O12 1°", "relative_energy_kj_per_mol": 3.9}
{"conformer": "3", "shape": "C1-C2-N4-C5 1°; C2-N4-C5-C6 180°; C9-C10-C11-O12 0°", "relative_energy_kj_per_mol": 17.1}
{"conformer": "4", "shape": "C1-C2-N4-C5 2°; C2-N4-C5-C6 -7°; C9-C10-C11-O12 0°", "relative_energy_kj_per_mol": 20.5}

C=Cc1ccc2ccc(NC(C)=O)cc2c1:

{"conformer": "1", "shape": "C1-C2-C3-C4 0°; C8-C9-N10-C11 178°; C9-N10-C11-C12 -178°", "relative_energy_kj_per_mol": 0.0}
{"conformer": "2", "shape": "C1-C2-C3-C4 0°; C8-C9-N10-C11 -5°; C9-N10-C11-C12 -177°", "relative_energy_kj_per_mol": 2.8}
{"conformer": "3", "shape": "C1-C2-C3-C4 163°; C8-C9-N10-C11 -178°; C9-N10-C11-C12 177°", "relative_energy_kj_per_mol": 3.4}
{"conformer": "4", "shape": "C1-C2-C3-C4 -158°; C8-C9-N10-C11 -3°; C9-N10-C11-C12 -176°", "relative_energy_kj_per_mol": 6.4}
{"conformer": "5", "shape": "C1-C2-C3-C4 3°; C8-C9-N10-C11 135°; C9-N10-C11-C12 0°", "relative_energy_kj_per_mol": 10.8}